Conformers, computed (gas phase, atoms numbered as in the SMILES, hydrogens last, ±0.1 kcal/mol)

O=C(NC1CCCCC1)N1CO[C@H]2CCC[C@H]2[C@@H]2CCC[C@@H]21

conformer: shape, relative energy (kcal/mol)
- 1: O1-C2-N3-C4 7°; C2-N3-C4-C5 -164°; O1-C2-N10-C11 176°; hydrogen bond N3-H···O12 2.15 Å, 0.00
- 2: O1-C2-N3-C4 7°; C2-N3-C4-C5 -163°; O1-C2-N10-C11 176°; hydrogen bond N3-H···O12 2.17 Å, 0.58
- 3: O1-C2-N3-C4 -4°; C2-N3-C4-C5 -62°; O1-C2-N10-C11 -163°; N3 on C4 equatorial, 1.38
- 4: O1-C2-N3-C4 7°; C2-N3-C4-C5 159°; O1-C2-N10-C11 -3°; N3 on C4 equatorial, 1.61
- 5: O1-C2-N3-C4 7°; C2-N3-C4-C5 159°; O1-C2-N10-C11 -2°; N3 on C4 equatorial, 2.32

O=C(NC1CCCCC1)N[C@H]1CCC[C@@H]2CNCC[C@H]2CC1

- 1: O1-C2-N3-C4 15°; C2-N3-C4-C5 76°; O1-C2-N10-C11 14°; C2-N10-C11-C12 75°; N3 on C4 equatorial; C14 on C15 equatorial; C21 on C20 equatorial, 0.00
- 2: O1-C2-N3-C4 -156°; C2-N3-C4-C5 65°; O1-C2-N10-C11 -12°; C2-N10-C11-C12 163°; N3 on C4 equatorial; C14 on C15 equatorial; C21 on C20 equatorial, 0.85
- 3: O1-C2-N3-C4 11°; C2-N3-C4-C5 75°; O1-C2-N10-C11 155°; C2-N10-C11-C12 173°; N3 on C4 equatorial; C14 on C15 equatorial; C21 on C20 equatorial, 0.87
- 4: O1-C2-N3-C4 15°; C2-N3-C4-C5 76°; O1-C2-N10-C11 14°; C2-N10-C11-C12 72°, 5.15
- 5: O1-C2-N3-C4 -10°; C2-N3-C4-C5 119°; O1-C2-N10-C11 -15°; C2-N10-C11-C12 160°, 6.20

O=C(NC1CCCCC1)N[C@H]1CCC[C@@H]2CNCC[C@@H]2CC1

- 1: O1-C2-N3-C4 8°; C2-N3-C4-C5 -101°; O1-C2-N10-C11 10°; C2-N10-C11-C12 71°, 0.00
- 2: O1-C2-N3-C4 -15°; C2-N3-C4-C5 -76°; O1-C2-N10-C11 -12°; C2-N10-C11-C12 118°, 1.09
- 3: O1-C2-N3-C4 11°; C2-N3-C4-C5 72°; O1-C2-N10-C11 8°; C2-N10-C11-C12 153°, 1.31
- 4: O1-C2-N3-C4 9°; C2-N3-C4-C5 -124°; O1-C2-N10-C11 156°; C2-N10-C11-C12 168°, 2.18
- 5: O1-C2-N3-C4 153°; C2-N3-C4-C5 -60°; O1-C2-N10-C11 9°; C2-N10-C11-C12 -69°, 2.86

O=C(NC1CCCCC1)N[C@H]1CO[C@H]2NCCC[C@@]23CCCC[C@H]13

- 1: O1-C2-N3-C4 -11°; C2-N3-C4-C5 -76°; O1-C2-N10-C11 -15°; C2-N10-C11-C12 153°, 0.00
- 2: O1-C2-N3-C4 12°; C2-N3-C4-C5 -164°; O1-C2-N10-C11 9°; C2-N10-C11-C12 -72°, 1.88
- 3: O1-C2-N3-C4 -160°; C2-N3-C4-C5 -171°; O1-C2-N10-C11 -12°; C2-N10-C11-C12 72°, 2.12
- 4: O1-C2-N3-C4 160°; C2-N3-C4-C5 79°; O1-C2-N10-C11 9°; C2-N10-C11-C12 85°, 4.56

O=C(NC1CCCCC1)N[C@H]1CO[C@H]2NCCC[C@@]23CCCC[C@@H]13

- 1: O1-C2-N3-C4 15°; C2-N3-C4-C5 69°; O1-C2-N10-C11 8°; C2-N10-C11-C12 134°, 0.00
- 2: O1-C2-N3-C4 8°; C2-N3-C4-C5 65°; O1-C2-N10-C11 -175°; C2-N10-C11-C12 -35°; hydrogen bond N3-H···O13 1.87 Å, 2.85
- 3: O1-C2-N3-C4 14°; C2-N3-C4-C5 77°; O1-C2-N10-C11 10°; C2-N10-C11-C12 99°, 3.05
- 4: O1-C2-N3-C4 -14°; C2-N3-C4-C5 163°; O1-C2-N10-C11 -3°; C2-N10-C11-C12 137°, 3.29
- 5: O1-C2-N3-C4 -8°; C2-N3-C4-C5 85°; O1-C2-N10-C11 -11°; C2-N10-C11-C12 159°, 3.86

O=C(NC1CCCCC1)N[C@H]1NCCC[C@H]1CCCc1cc[nH]c1

- 1: O1-C2-N3-C4 11°; C2-N3-C4-C5 152°; O1-C2-N10-C11 -21°; C2-N10-C11-N12 141°; C15-C16-C17-C18 -61°; N3 on C4 equatorial; N10 on C11 axial; C17 on C16 equatorial, 0.00
- 2: O1-C2-N3-C4 -15°; C2-N3-C4-C5 160°; O1-C2-N10-C11 -11°; C2-N10-C11-N12 73°; C15-C16-C17-C18 75°; N3 on C4 equatorial; N10 on C11 axial; C17 on C16 equatorial, 3.83
- 3: O1-C2-N3-C4 -9°; C2-N3-C4-C5 -60°; O1-C2-N10-C11 -16°; C2-N10-C11-N12 136°; C15-C16-C17-C18 -58°; N3 on C4 equatorial; N10 on C11 axial; C17 on C16 equatorial, 5.38
- 4: O1-C2-N3-C4 16°; C2-N3-C4-C5 75°; O1-C2-N10-C11 11°; C2-N10-C11-N12 168°; C15-C16-C17-C18 -58°, 5.58
- 5: O1-C2-N3-C4 13°; C2-N3-C4-C5 72°; O1-C2-N10-C11 11°; C2-N10-C11-N12 166°; C15-C16-C17-C18 -57°, 7.03